# Conformers of C[S@](=O)c1cc([SiH3])n[nH]1 (calculated, gas phase, atoms numbered as in the SMILES, hydrogens last, ±0.4 kJ/mol)

conformer,shape,ΔE (kJ/mol)
1,C1-S2-C4-C5 -71°,0.0
2,C1-S2-C4-C5 68°,13.9